Bond dissociation enthalpies, calculated (isolated molecules, 298.15 K, machine-learned potential, ±0.5 kcal/mol)

**C=CC(CN)OC(=O)CC#N**

bond	radicals formed	bond dissociation enthalpy (kcal/mol)
C-C	[CH]=C + N#CCC(=O)O[CH]CN	101.9
C-C	C=C[CH]OC(=O)CC#N + [CH2]N	69.5
C-N	[CH2]C(C=C)OC(=O)CC#N + [NH2]	88.4
C-O	C=C[CH]CN + N#CCC([O])=O	80.5
C-O	C=CC([O])CN + N#CC[C]=O	101.5
C-C	C=CC(CN)O[C]=O + [CH2]C#N	83.0
C-C	[CH2]C(=O)OC(C=C)CN + [C]#N	114.1
C-H	[CH]=CC(CN)OC(=O)CC#N + [H]	111.8
C-H	C=[C]C(CN)OC(=O)CC#N + [H]	109.8
C-H	C=C[C](CN)OC(=O)CC#N + [H]	86.7
C-H	C=CC([CH]N)OC(=O)CC#N + [H]	91.2
N-H	C=CC(C[NH])OC(=O)CC#N + [H]	102.0
C-H	C=CC(CN)OC(=O)[CH]C#N + [H]	92.6

**C=CC(CN)OC(=O)CC1CC1**

bond	radicals formed	bond dissociation enthalpy (kcal/mol)
C-C	[CH]=C + NC[CH]OC(=O)CC1CC1	99.3
C-C	C=C[CH]OC(=O)CC1CC1 + [CH2]N	67.6
C-N	[CH2]C(C=C)OC(=O)CC1CC1 + [NH2]	87.4
C-O	C=C[CH]CN + [O]C(=O)CC1CC1	76.6
C-O	C=CC([O])CN + O=[C]CC1CC1	99.2
C-C	C=CC(CN)O[C]=O + [CH2]C1CC1	89.4
C-C	[CH2]C(=O)OC(C=C)CN + [CH]1CC1	94.7
C-H	[CH]=CC(CN)OC(=O)CC1CC1 + [H]	111.6
C-H	C=[C]C(CN)OC(=O)CC1CC1 + [H]	109.4
C-H	C=C[C](CN)OC(=O)CC1CC1 + [H]	86.8
C-H	C=CC([CH]N)OC(=O)CC1CC1 + [H]	90.4
N-H	C=CC(C[NH])OC(=O)CC1CC1 + [H]	100.5
C-H	C=CC(CN)OC(=O)[CH]C1CC1 + [H]	90.6
C-H	C=CC(CN)OC(=O)C[C]1CC1 + [H]	107.4
C-H	C=CC(CN)OC(=O)CC1[CH]C1 + [H]	108.7

**C=CC(CN)OC(=O)CC1CCC1**

bond	radicals formed	bond dissociation enthalpy (kcal/mol)
C-C	[CH]=C + NC[CH]OC(=O)CC1CCC1	100.4
C-C	C=C[CH]OC(=O)CC1CCC1 + [CH2]N	67.8
C-N	[CH2]C(C=C)OC(=O)CC1CCC1 + [NH2]	87.5
C-O	C=C[CH]CN + [O]C(=O)CC1CCC1	76.9
C-O	C=CC([O])CN + O=[C]CC1CCC1	99.5
C-C	C=CC(CN)O[C]=O + [CH2]C1CCC1	92.1
C-C	[CH2]C(=O)OC(C=C)CN + [CH]1CCC1	87.3
C-H	[CH]=CC(CN)OC(=O)CC1CCC1 + [H]	112.0
C-H	C=[C]C(CN)OC(=O)CC1CCC1 + [H]	109.2
C-H	C=C[C](CN)OC(=O)CC1CCC1 + [H]	85.7
C-H	C=CC([CH]N)OC(=O)CC1CCC1 + [H]	90.6
N-H	C=CC(C[NH])OC(=O)CC1CCC1 + [H]	101.0
C-H	C=CC(CN)OC(=O)[CH]C1CCC1 + [H]	93.2
C-H	C=CC(CN)OC(=O)C[C]1CCC1 + [H]	99.4
C-H	C=CC(CN)OC(=O)CC1[CH]CC1 + [H]	101.0
C-H	C=CC(CN)OC(=O)CC1C[CH]C1 + [H]	100.1